Calculated acidities (isolated molecules, 298.15 K, ±0.02 eV)

CS(=O)(=O)c1ccc2nc[nH]c2c1:

ion formed: atom | deprotonation enthalpy (eV)
CS(=O)(=O)c1ccc2nc[n-]c2c1: N | 14.218
[CH2-]S(=O)(=O)c1ccc2nc[nH]c2c1: C | 15.748

CC#CCCOC(C)=O:

[CH2-]C(=O)OCCC#CC: C | 16.023

C=C(C)CC(C)OC(=O)CCF:

C=C(C)CC(C)OC(=O)[CH-]CF: C | 15.533

CC(=O)Nc1cccc(OCCN)c1:

CC(=O)[N-]c1cccc(OCCN)c1: N | 15.009
[CH2-]C(=O)Nc1cccc(OCCN)c1: C | 15.809
CC(=O)Nc1cccc(OCC[NH-])c1: N | 16.844